**Enthalpies of homolysis, calculated (isolated molecules, 298.15 K, machine-learned potential, ±2 kJ/mol)**

CCc1cccc(CCS(C)(=O)=O)c1:

{"bond": "C-H", "radicals_formed": "CCc1[c]ccc(CCS(C)(=O)=O)c1 + [H]", "enthalpy_of_homolysis_kj_per_mol": 473}
{"bond": "C-H", "radicals_formed": "CCc1cc[c]c(CCS(C)(=O)=O)c1 + [H]", "enthalpy_of_homolysis_kj_per_mol": 472}
{"bond": "C-H", "radicals_formed": "CCc1[c]c(CCS(C)(=O)=O)ccc1 + [H]", "enthalpy_of_homolysis_kj_per_mol": 471}
{"bond": "C-H", "radicals_formed": "CCc1c[c]cc(CCS(C)(=O)=O)c1 + [H]", "enthalpy_of_homolysis_kj_per_mol": 471}
{"bond": "C-H", "radicals_formed": "[CH2]S(=O)(=O)CCc1cccc(CC)c1 + [H]", "enthalpy_of_homolysis_kj_per_mol": 438}
{"bond": "C-C", "radicals_formed": "CCc1c[c]ccc1 + [CH2]CS(C)(=O)=O", "enthalpy_of_homolysis_kj_per_mol": 433}
{"bond": "C-C", "radicals_formed": "[CH2]C + CS(=O)(=O)CCc1c[c]ccc1", "enthalpy_of_homolysis_kj_per_mol": 431}
{"bond": "C-H", "radicals_formed": "[CH2]Cc1cccc(CCS(C)(=O)=O)c1 + [H]", "enthalpy_of_homolysis_kj_per_mol": 427}
{"bond": "C-H", "radicals_formed": "CCc1cccc(C[CH]S(C)(=O)=O)c1 + [H]", "enthalpy_of_homolysis_kj_per_mol": 420}
{"bond": "C-H", "radicals_formed": "CCc1cccc([CH]CS(C)(=O)=O)c1 + [H]", "enthalpy_of_homolysis_kj_per_mol": 369}
{"bond": "C-H", "radicals_formed": "C[CH]c1cccc(CCS(C)(=O)=O)c1 + [H]", "enthalpy_of_homolysis_kj_per_mol": 368}
{"bond": "C-C", "radicals_formed": "[CH2]c1cccc(CC)c1 + [CH2]S(C)(=O)=O", "enthalpy_of_homolysis_kj_per_mol": 345}
{"bond": "C-C", "radicals_formed": "[CH3] + [CH2]c1cccc(CCS(C)(=O)=O)c1", "enthalpy_of_homolysis_kj_per_mol": 327}
{"bond": "C-S", "radicals_formed": "[CH2]Cc1cccc(CC)c1 + C[S](=O)=O", "enthalpy_of_homolysis_kj_per_mol": 311}
{"bond": "C-S", "radicals_formed": "CCc1cccc(CC[S](=O)=O)c1 + [CH3]", "enthalpy_of_homolysis_kj_per_mol": 302}

CC(=O)C1CCCCC1N(C)C:

{"bond": "C-H", "radicals_formed": "CC(=O)C1[CH]CCCC1N(C)C + [H]", "enthalpy_of_homolysis_kj_per_mol": 417}
{"bond": "C-H", "radicals_formed": "CC(=O)C1CC[CH]CC1N(C)C + [H]", "enthalpy_of_homolysis_kj_per_mol": 415}
{"bond": "C-H", "radicals_formed": "CC(=O)C1C[CH]CCC1N(C)C + [H]", "enthalpy_of_homolysis_kj_per_mol": 414}
{"bond": "C-H", "radicals_formed": "CC(=O)C1CCC[CH]C1N(C)C + [H]", "enthalpy_of_homolysis_kj_per_mol": 414}
{"bond": "C-H", "radicals_formed": "[CH2]C(=O)C1CCCCC1N(C)C + [H]", "enthalpy_of_homolysis_kj_per_mol": 403}
{"bond": "C-H", "radicals_formed": "CC(=O)C1CCCC[C]1N(C)C + [H]", "enthalpy_of_homolysis_kj_per_mol": 389}
{"bond": "C-H", "radicals_formed": "[CH2]N(C)C1CCCCC1C(C)=O + [H]", "enthalpy_of_homolysis_kj_per_mol": 381}
{"bond": "C-H", "radicals_formed": "CC(=O)[C]1CCCCC1N(C)C + [H]", "enthalpy_of_homolysis_kj_per_mol": 375}
{"bond": "C-C", "radicals_formed": "[CH3] + CN(C)C1CCCCC1[C]=O", "enthalpy_of_homolysis_kj_per_mol": 354}
{"bond": "C-C", "radicals_formed": "C[C]=O + CN(C)C1[CH]CCCC1", "enthalpy_of_homolysis_kj_per_mol": 348}
{"bond": "C-N", "radicals_formed": "CC(=O)C1[CH]CCCC1 + C[N]C", "enthalpy_of_homolysis_kj_per_mol": 329}
{"bond": "C-N", "radicals_formed": "C[N]C1CCCCC1C(C)=O + [CH3]", "enthalpy_of_homolysis_kj_per_mol": 319}

CC(=O)OCC(C)(C)CO:

{"bond": "O-H", "radicals_formed": "CC(=O)OCC(C)(C)C[O] + [H]", "enthalpy_of_homolysis_kj_per_mol": 450}
{"bond": "C-O", "radicals_formed": "C[C]=O + CC(C)(C[O])CO", "enthalpy_of_homolysis_kj_per_mol": 429}
{"bond": "C-H", "radicals_formed": "[CH2]C(C)(CO)COC(C)=O + [H]", "enthalpy_of_homolysis_kj_per_mol": 428}
{"bond": "C-H", "radicals_formed": "[CH2]C(=O)OCC(C)(C)CO + [H]", "enthalpy_of_homolysis_kj_per_mol": 427}
{"bond": "C-H", "radicals_formed": "CC(=O)O[CH]C(C)(C)CO + [H]", "enthalpy_of_homolysis_kj_per_mol": 423}
{"bond": "C-O", "radicals_formed": "[CH2]C(C)(C)COC(C)=O + [OH]", "enthalpy_of_homolysis_kj_per_mol": 412}
{"bond": "C-H", "radicals_formed": "CC(=O)OCC(C)(C)[CH]O + [H]", "enthalpy_of_homolysis_kj_per_mol": 403}
{"bond": "C-C", "radicals_formed": "[CH3] + CC(C)(CO)CO[C]=O", "enthalpy_of_homolysis_kj_per_mol": 399}
{"bond": "C-O", "radicals_formed": "CC([O])=O + [CH2]C(C)(C)CO", "enthalpy_of_homolysis_kj_per_mol": 388}
{"bond": "C-C", "radicals_formed": "[CH2]OC(C)=O + C[C](C)CO", "enthalpy_of_homolysis_kj_per_mol": 381}
{"bond": "C-C", "radicals_formed": "C[C](CO)COC(C)=O + [CH3]", "enthalpy_of_homolysis_kj_per_mol": 369}
{"bond": "C-C", "radicals_formed": "C[C](C)COC(C)=O + [CH2]O", "enthalpy_of_homolysis_kj_per_mol": 369}